# Geometry and vibrations (calculated, isolated molecules, Å, at the energy minimum)

## CC(=O)/C=C/C=C/CCO, C8H12O2

Vibrational wavenumbers, cm⁻¹: 33, 60, 80, 101, 134, 140, 205, 230, 235, 264, 337, 379, 418, 511, 552, 574, 583, 815, 828, 850, 891, 922, 975, 1011, 1028, 1048, 1070, 1096, 1112, 1168, 1194, 1250, 1255, 1282, 1303, 1320, 1328, 1346, 1389, 1398, 1451, 1475, 1479, 1488, 1530, 1654, 1700, 1728, 3012, 3034, 3049, 3057, 3092, 3120, 3146, 3159, 3163, 3165, 3173, 3864
Zero-point energy: 116.2 kcal/mol
Entropy at 298.15 K (vibrations below 60 cm^-1 counted as 60): 451.8 J/(mol K)
Rotational constants (GHz): 4.188, 0.373, 0.352

22
C8H12O2
C -0.462 0.242 -1.061
O 2.047 -0.233 3.365
H 0.554 -2.632 1.634
C -1.039 2.499 -2.925
H -2.053 -0.752 -2.035
H 0.016 2.313 -3.125
C 0.855 -0.704 0.778
H -1.111 2.989 -1.955
H 0.132 1.147 -1.004
C -1.451 0.146 -1.968
H 1.433 0.212 0.825
H -0.715 -1.724 -0.181
C 1.104 -1.283 3.199
H -1.447 3.149 -3.692
C -0.129 -0.812 -0.126
C 1.208 -1.769 1.764
H 2.236 -2.101 1.600
H 0.090 -0.926 3.397
H 1.321 -2.108 3.882
C -1.816 1.205 -2.925
O -2.737 1.027 -3.702
H 1.964 0.114 4.254

## CC(=O)/C=C/C=C\CCO, C8H12O2

Vibrational wavenumbers, cm⁻¹: 36, 47, 94, 116, 149, 154, 189, 244, 275, 331, 376, 412, 486, 511, 532, 592, 631, 771, 832, 858, 876, 907, 986, 997, 1019, 1024, 1048, 1067, 1089, 1150, 1201, 1226, 1267, 1285, 1295, 1330, 1349, 1387, 1399, 1419, 1444, 1480, 1488, 1494, 1517, 1641, 1689, 1729, 3016, 3047, 3052, 3104, 3112, 3118, 3150, 3165, 3169, 3171, 3192, 3811
Zero-point energy: 116.6 kcal/mol
Entropy at 298.15 K (vibrations below 60 cm^-1 counted as 60): 441.8 J/(mol K)
Rotational constants (GHz): 2.523, 0.574, 0.511

22
C8H12O2
H 0.106 0.449 -1.986
H 1.421 1.294 -2.792
C 0.862 1.307 0.501
H -2.023 -1.890 0.731
O -2.638 -0.320 3.331
C -2.149 -0.340 2.216
H 1.696 -1.136 -2.991
C -0.331 0.517 0.738
C 1.520 1.391 -0.670
C -0.943 0.464 1.934
H -3.056 -0.540 0.279
C 1.171 0.668 -1.934
H -0.565 1.027 2.779
H 2.413 2.005 -0.699
H -0.722 -0.067 -0.085
C -2.750 -1.173 1.112
H 3.019 -0.452 -2.042
H 1.239 1.869 1.347
C 1.942 -0.646 -2.051
H 1.815 -1.165 -0.188
H -3.614 -1.700 1.504
O 1.586 -1.563 -1.032

## CC(=O)/C=C\C=C/CCO, C8H12O2

Vibrational wavenumbers, cm⁻¹: 32, 32, 59, 120, 130, 148, 222, 247, 303, 311, 386, 412, 459, 511, 573, 614, 721, 758, 829, 833, 867, 908, 981, 1004, 1008, 1036, 1046, 1049, 1089, 1142, 1201, 1210, 1232, 1263, 1290, 1344, 1384, 1390, 1398, 1424, 1470, 1483, 1484, 1494, 1518, 1625, 1674, 1744, 3013, 3042, 3051, 3105, 3111, 3112, 3151, 3162, 3168, 3182, 3223, 3803
Zero-point energy: 116.6 kcal/mol
Entropy at 298.15 K (vibrations below 60 cm^-1 counted as 60): 443.8 J/(mol K)
Rotational constants (GHz): 3.216, 0.532, 0.499

22
C8H12O2
C -0.889 -1.479 -0.610
O 1.179 -2.657 -0.749
H 0.087 1.121 2.089
C 1.254 1.540 -0.171
H -0.650 2.529 -0.355
H -1.430 -3.874 -1.892
C 0.193 2.981 1.559
H 0.751 3.591 -0.416
H 1.173 3.197 1.997
C -0.471 -0.209 -0.429
C -0.789 -3.968 -1.015
H -0.443 3.851 1.714
H 2.315 1.761 -0.129
C 0.340 2.701 0.064
H -1.956 -1.660 -0.636
H -1.437 -4.174 -0.162
C -0.037 -2.680 -0.785
H -1.244 0.539 -0.307
C 0.903 0.254 -0.366
O -0.438 1.913 2.239
H -0.088 -4.784 -1.152
H 1.674 -0.491 -0.487

## CC(=O)/C=C\C=C/Cc1ccccc1, C13H14O

Vibrational wavenumbers, cm⁻¹: 16, 20, 31, 46, 126, 131, 139, 185, 244, 298, 308, 357, 410, 421, 451, 492, 555, 578, 621, 628, 709, 720, 747, 754, 814, 839, 857, 861, 922, 939, 982, 988, 998, 1003, 1006, 1019, 1034, 1045, 1050, 1098, 1122, 1173, 1200, 1205, 1216, 1224, 1254, 1289, 1306, 1338, 1366, 1390, 1397, 1470, 1482, 1485, 1485, 1493, 1532, 1624, 1633, 1652, 1674, 1743, 3041, 3047, 3093, 3110, 3155, 3155, 3166, 3171, 3172, 3176, 3186, 3195, 3207, 3227
Zero-point energy: 146.2 kcal/mol
Entropy at 298.15 K (vibrations below 60 cm^-1 counted as 60): 489.8 J/(mol K)
Rotational constants (GHz): 1.992, 0.242, 0.230

28
C13H14O
C 0.223 -0.922 -4.474
H 2.842 0.251 -0.651
H 3.150 -0.249 -2.904
H -1.544 2.132 2.628
H -2.105 1.739 5.163
C 1.751 0.245 -0.614
O -1.242 -0.912 3.846
C -0.239 0.823 1.656
C 1.307 -0.692 0.468
H -3.446 1.240 4.144
C -0.646 -0.719 -3.406
H 1.727 -1.690 0.409
H 0.203 -1.231 2.164
C 2.084 -0.381 -3.043
H 1.440 1.267 -0.402
C -1.597 0.245 3.715
C 1.223 -0.174 -1.969
C 0.435 -0.445 1.463
H -2.867 0.150 5.430
H -0.018 1.610 0.945
H -1.710 -0.852 -3.540
C -2.569 0.877 4.681
C 1.589 -0.754 -4.290
H -0.825 -0.212 -1.329
H 2.271 -0.913 -5.113
H -0.164 -1.212 -5.441
C -0.148 -0.353 -2.162
C -1.125 1.133 2.627